# Geometry and vibrations (computed, gas phase, Å, at the energy minimum)

## CC(=O)Oc1ccc(-c2cccs2)o1, C10H8O3S

Frequencies (harmonic, cm-1): 26, 32, 66, 82, 92, 112, 182, 238, 261, 334, 354, 405, 467, 496, 575, 590, 605, 635, 654, 680, 703, 757, 766, 797, 841, 850, 864, 900, 915, 928, 995, 1036, 1040, 1058, 1070, 1075, 1102, 1226, 1254, 1259, 1286, 1307, 1375, 1409, 1414, 1473, 1481, 1487, 1543, 1611, 1660, 1828, 3069, 3144, 3187, 3219, 3233, 3257, 3258, 3318
Zero-point energy: 99.9 kcal/mol
Entropy at 298.15 K (vibrations below 60 cm^-1 counted as 60): 475.5 J/(mol K)
Rotational constants (GHz): 2.222, 0.265, 0.237

22
CC(=O)Oc1ccc(-c2cccs2)o1
O 0.3672 -0.3824 -2.2452
H 2.4858 1.3909 -1.1074
C -0.6307 0.2057 2.2118
H -0.4035 -0.5536 -4.7077
C 0.6855 0.1764 -1.0520
H -2.1804 -1.0855 1.4547
S -0.2391 0.9152 3.7311
C -2.3220 -0.5607 3.6069
H 0.5913 -1.9475 -4.3135
H 1.8688 1.7282 1.5501
C 0.6168 -0.8794 -4.5183
C 1.3268 1.1500 0.8224
C 0.1918 0.4391 1.0509
O -0.2144 -0.1697 -0.1103
O 2.1521 0.5234 -3.2993
H -3.2147 -1.0999 3.8822
C -1.5982 0.1925 4.4851
C 1.1673 -0.1550 -3.3307
H 1.2434 -0.6775 -5.3787
C -1.7684 -0.5556 2.2991
H -1.7852 0.3637 5.5313
C 1.6594 0.9818 -0.5626

## CC(=O)Oc1ccc(-c2ccncc2)o1, C11H9NO3

Frequencies (harmonic, cm-1): 30, 34, 68, 86, 93, 106, 185, 244, 262, 334, 357, 382, 395, 492, 519, 589, 604, 641, 676, 680, 694, 748, 759, 804, 834, 859, 881, 908, 954, 980, 1001, 1004, 1007, 1043, 1049, 1071, 1088, 1095, 1109, 1234, 1242, 1249, 1256, 1290, 1329, 1357, 1406, 1413, 1448, 1480, 1487, 1524, 1583, 1607, 1634, 1664, 1833, 3069, 3144, 3173, 3175, 3187, 3200, 3216, 3264, 3319
Zero-point energy: 113.6 kcal/mol
Entropy at 298.15 K (vibrations below 60 cm^-1 counted as 60): 477.2 J/(mol K)
Rotational constants (GHz): 2.165, 0.260, 0.232

24
CC(=O)Oc1ccc(-c2ccncc2)o1
C -0.5981 0.3782 -0.5329
C 1.4291 -2.3568 4.0856
C 1.1467 0.9291 -2.2129
O 0.3842 -0.1948 0.2367
H 1.8924 -3.1270 3.4729
H -2.2554 -0.6688 2.1123
H -1.3787 2.5684 -4.5190
C -1.7931 0.2703 0.1075
H -2.7412 0.6278 -0.2530
C -0.6724 2.0971 -3.8480
C -0.1845 0.9536 -1.7980
H -2.1587 1.6109 -2.3868
O 0.6785 -1.2358 2.1744
C 0.2572 -1.7761 3.3607
O -0.8811 -1.7650 3.7261
H 1.9078 0.4751 -1.5964
C -1.5544 -0.4061 1.3465
C 1.4791 1.4999 -3.4346
N 0.6012 2.0800 -4.2559
C -0.2196 -0.6513 1.3477
H 2.5080 1.4902 -3.7707
H 1.0935 -2.7761 5.0266
H 2.1713 -1.5811 4.2603
C -1.1117 1.5583 -2.6494

## CC(=O)Oc1ccc(C=O)o1, C7H6O4

Frequencies (harmonic, cm-1): 35, 64, 92, 126, 138, 217, 235, 312, 333, 375, 515, 587, 619, 620, 677, 745, 776, 819, 891, 909, 993, 1006, 1006, 1036, 1052, 1071, 1236, 1244, 1250, 1288, 1403, 1413, 1438, 1480, 1486, 1555, 1637, 1742, 1838, 2965, 3069, 3145, 3189, 3273, 3320
Zero-point energy: 76.1 kcal/mol
Entropy at 298.15 K (vibrations below 60 cm^-1 counted as 60): 421.8 J/(mol K)
Rotational constants (GHz): 4.250, 0.527, 0.470

17
CC(=O)Oc1ccc(C=O)o1
C -0.0986 0.0449 0.0387
C 2.2448 -0.0107 -0.2079
H 0.3751 1.4496 1.6353
H -2.3650 1.4473 1.9076
O 0.9941 -0.4148 -0.6086
H -3.6374 -1.1042 -0.9407
O -4.5939 0.0115 0.4510
H 3.1070 -0.3952 -2.1100
C -2.2557 0.0465 0.2577
C -1.7684 0.8968 1.2024
H 4.2605 -0.3429 -0.7521
C 3.2761 -0.6645 -1.0698
H 3.1865 -1.7455 -0.9888
C -3.5933 -0.3835 -0.1081
C -0.3506 0.9038 1.0675
O -1.2166 -0.4868 -0.4696
O 2.4353 0.7475 0.6953